Computed reaction enthalpies from bond strengths (gas phase, 298.15 K, bond dissociation enthalpies in kcal/mol, from a machine-learned potential, ±0.5 kcal/mol):

COC1CCC1CN + hydrogen ([H][H]) -> methoxycyclobutane (COC1CCC1) + methylamine (CN)
Broken: C-C in COC1CCC1CN 84.9, H-H in hydrogen ([H][H]) 104.1
Formed: C-H in methoxycyclobutane (COC1CCC1) 101.5, C-H in methylamine (CN) 92.7
ΔH = 189.0 - 194.2 = -5.2 kcal/mol

dimethylphosphinocyclobutane (CP(C)C1CCC1) + hydrogen sulfide (S) -> methanethiol (CS) + CPC1CCC1
Broken: C-P in dimethylphosphinocyclobutane (CP(C)C1CCC1) 74.1, S-H in hydrogen sulfide (S) 90.9
Formed: C-S in methanethiol (CS) 74.4, P-H in CPC1CCC1 79.9
ΔH = 165.0 - 154.3 = 10.7 kcal/mol

methylsulfinylcyclobutane (CS(=O)C1CCC1) + chloromethane (CCl) -> methane (C) + CS(=O)C1(Cl)CCC1
Broken: H-C in methylsulfinylcyclobutane (CS(=O)C1CCC1) 100.3, C-Cl in chloromethane (CCl) 83.6
Formed: H-C in methane (C) 104.7, C-Cl in CS(=O)C1(Cl)CCC1 86.0
ΔH = 183.9 - 190.7 = -6.8 kcal/mol

ClC1CCC1C1CC1 + hydrogen chloride (Cl) -> chlorine (ClCl) + cyclopropylcyclobutane (C1CC(C2CC2)C1)
Broken: Cl-C in ClC1CCC1C1CC1 88.2, Cl-H in hydrogen chloride (Cl) 103.0
Formed: Cl-Cl in chlorine (ClCl) 57.8, C-H in cyclopropylcyclobutane (C1CC(C2CC2)C1) 100.4
ΔH = 191.2 - 158.2 = 33.0 kcal/mol

chloromethylcyclobutane (ClCC1CCC1) + chloromethane (CCl) -> chloroethane (CCCl) + chlorocyclobutane (ClC1CCC1)
Broken: C-C in chloromethylcyclobutane (ClCC1CCC1) 90.0, C-Cl in chloromethane (CCl) 83.6
Formed: C-C in chloroethane (CCCl) 89.2, C-Cl in chlorocyclobutane (ClC1CCC1) 87.2
ΔH = 173.6 - 176.4 = -2.8 kcal/mol

difluoromethylcyclobutane (FC(F)C1CCC1) + hydrogen ([H][H]) -> fluoromethylcyclobutane (FCC1CCC1) + hydrogen fluoride (F)
Broken: C-F in difluoromethylcyclobutane (FC(F)C1CCC1) 120.1, H-H in hydrogen ([H][H]) 104.1
Formed: C-H in fluoromethylcyclobutane (FCC1CCC1) 98.4, F-H in hydrogen fluoride (F) 136.3
ΔH = 224.2 - 234.7 = -10.5 kcal/mol